Computed isomers (isolated molecules, 298.15 K)

C10H17O2P (±2 kJ/mol):

isomer: relative enthalpy (kJ/mol)
C=CC[C@H](C=C)OC(=O)CP(C)C: 35
C=C[C@H](C[C@@H](C=C)P(C)C)C(=O)O: 9
CP(C)[C@H]1COC(=O)[C@@H]1C1CCC1: 0

C8H9F3O3 (±1 kJ/mol):

C=CC[C@H]1C(=O)OC[C@H]1OC(F)(F)F: 2
C=CC[C@H]1C(=O)OC[C@@H]1OC(F)(F)F: 0

C9H9NO2S (±2 kJ/mol):

C/C(S)=C/c1ccc([N+](=O)[O-])cc1: 287
COC(=O)/N=C/C=C/c1cccs1: 77
N#CCC(=O)C[C@H](O)c1cccs1: 66
O=C(O)C/N=C/C=C/c1cccs1: 53
NC(=O)/C=C/C(=O)Cc1cccs1: 27
NC(=O)CC(=O)/C=C/c1cccs1: 0

C7H11N3O3S (±3 kJ/mol):

CC(C)(C)CSc1nnc([N+](=O)[O-])o1: 245
CO[C@H]1Cc2[nH]nc(S(N)(=O)=O)c2C1: 0